Conformers (computed, gas phase, atoms numbered as in the SMILES, hydrogens last, machine-learned potential, ±0.4 kJ/mol):

C=C/C=C(/C(N)=O)C(F)(F)F

| conformer | shape | energy above the lowest (kJ/mol) |
| --- | --- | --- |
| 1 | C1-C2-C3-C4 179°; C3-C4-C5-N6 -173°; C4-C5-N6-H16 8°; C3-C4-C8-F9 0° | 0.00 |
| 2 | C1-C2-C3-C4 180°; C3-C4-C5-N6 -42°; C4-C5-N6-H16 -174°; C3-C4-C8-F9 152° | 10.89 |
| 3 | C1-C2-C3-C4 50°; C3-C4-C5-N6 160°; C4-C5-N6-H16 1°; C3-C4-C8-F9 14° | 20.69 |
| 4 | C1-C2-C3-C4 -45°; C3-C4-C5-N6 45°; C4-C5-N6-H16 23°; C3-C4-C8-F9 -153° | 28.67 |

17
C=C/C=C(/C(N)=O)C(F)(F)F conformer 1, 0.00 kJ/mol
C -2.903 0.817 1.236
C -2.049 0.170 0.431
C -0.623 0.411 0.550
C 0.426 -0.103 -0.115
C 1.785 0.407 0.303
N 2.851 0.029 -0.442
O 1.907 1.126 1.278
C 0.344 -1.135 -1.198
F -0.893 -1.536 -1.476
F 1.049 -2.232 -0.881
F 0.868 -0.677 -2.356
H -2.547 1.520 1.977
H -3.968 0.654 1.169
H -2.424 -0.527 -0.300
H -0.334 1.130 1.310
H 2.769 -0.464 -1.309
H 3.741 0.410 -0.178

17
C=C/C=C(/C(N)=O)C(F)(F)F conformer 2, 10.89 kJ/mol
C -2.946 -0.559 0.456
C -1.643 -0.864 0.464
C -0.648 0.121 0.076
C 0.691 0.003 0.029
C 1.551 1.202 -0.233
N 1.094 2.046 -1.205
O 2.548 1.422 0.421
C 1.444 -1.252 0.383
F 2.595 -1.328 -0.285
F 1.722 -1.325 1.685
F 0.747 -2.355 0.069
H -3.693 -1.279 0.755
H -3.290 0.421 0.153
H -1.320 -1.846 0.774
H -1.049 1.100 -0.166
H 1.709 2.802 -1.451
H 0.489 1.690 -1.922

17
C=C/C=C(/C(N)=O)C(F)(F)F conformer 3, 20.69 kJ/mol
C 0.834 2.625 0.395
C 1.197 1.793 -0.582
C 1.045 0.338 -0.541
C -0.011 -0.430 -0.236
C 0.250 -1.917 -0.163
N -0.646 -2.663 0.523
O 1.245 -2.402 -0.667
C -1.404 0.069 0.012
F -1.611 1.322 -0.366
F -2.300 -0.685 -0.646
F -1.736 -0.015 1.319
H 1.045 3.682 0.327
H 0.334 2.270 1.285
H 1.747 2.178 -1.432
H 1.934 -0.236 -0.783
H -1.458 -2.280 0.965
H -0.466 -3.648 0.590

17
C=C/C=C(/C(N)=O)C(F)(F)F conformer 4, 28.67 kJ/mol
C -1.113 -2.412 0.527
C -1.598 -1.267 0.045
C -0.785 -0.175 -0.499
C 0.340 0.377 -0.020
C 1.128 1.338 -0.862
N 0.393 2.291 -1.505
O 2.326 1.220 -0.995
C 0.978 0.028 1.301
F 1.675 1.064 1.773
F 0.068 -0.275 2.232
F 1.814 -1.010 1.208
H -1.778 -3.194 0.863
H -0.050 -2.598 0.585
H -2.670 -1.139 -0.045
H -1.132 0.220 -1.448
H -0.510 2.546 -1.152
H 0.915 2.986 -2.009

C=C/C=C(/C(N)=O)C1CC1

| conformer | shape | energy above the lowest (kJ/mol) |
| --- | --- | --- |
| 1 | C1-C2-C3-C4 180°; C3-C4-C5-N6 172°; C4-C5-N6-H15 175°; C3-C4-C8-C9 50° | 0.00 |
| 2 | C1-C2-C3-C4 179°; C3-C4-C5-N6 -32°; C4-C5-N6-H15 -24°; C3-C4-C8-C9 124° | 8.38 |
| 3 | C1-C2-C3-C4 33°; C3-C4-C5-N6 173°; C4-C5-N6-H15 176°; C3-C4-C8-C9 47° | 13.67 |
| 4 | C1-C2-C3-C4 -177°; C3-C4-C5-N6 29°; C4-C5-N6-H15 25°; C3-C4-C8-C9 33° | 13.68 |

C=C/C=C(\C(N)=O)C1CC1

| conformer | shape | energy above the lowest (kJ/mol) |
| --- | --- | --- |
| 1 | C1-C2-C3-C4 -179°; C3-C4-C5-N6 -166°; C4-C5-N6-H15 12°; C3-C4-C8-C9 27° | 0.00 |
| 2 | C1-C2-C3-C4 -177°; C3-C4-C5-N6 50°; C4-C5-N6-H15 171°; C3-C4-C8-C9 -95° | 6.59 |
| 3 | C1-C2-C3-C4 38°; C3-C4-C5-N6 64°; C4-C5-N6-H15 -172°; C3-C4-C8-C9 -98° | 19.58 |
| 4 | C1-C2-C3-C4 44°; C3-C4-C5-N6 -134°; C4-C5-N6-H15 -11°; C3-C4-C8-C9 18° | 26.48 |
| 5 | C1-C2-C3-C4 -33°; C3-C4-C5-N6 106°; C4-C5-N6-H15 174°; C3-C4-C8-C9 32° | 29.89 |

C=C/C=C(/C(N)=O)c1ccco1

| conformer | shape | energy above the lowest (kJ/mol) |
| --- | --- | --- |
| 1 | C1-C2-C3-C4 -176°; C3-C4-C5-N6 179°; C4-C5-N6-H17 -18°; C3-C4-C8-C9 46° | 0.00 |
| 2 | C1-C2-C3-C4 180°; C3-C4-C5-N6 170°; C4-C5-N6-H17 -173°; C3-C4-C8-C9 134° | 2.64 |
| 3 | C1-C2-C3-C4 -179°; C3-C4-C5-N6 40°; C4-C5-N6-H17 174°; C3-C4-C8-C9 175° | 5.72 |
| 4 | C1-C2-C3-C4 -173°; C3-C4-C5-N6 36°; C4-C5-N6-H17 24°; C3-C4-C8-C9 41° | 12.67 |
| 5 | C1-C2-C3-C4 39°; C3-C4-C5-N6 177°; C4-C5-N6-H17 -16°; C3-C4-C8-C9 60° | 19.62 |

C=C/C=C(/C)C(=O)C(=O)O

| conformer | shape | energy above the lowest (kJ/mol) |
| --- | --- | --- |
| 1 | C1-C2-C3-C4 179°; C3-C4-C6-O7 29°; C4-C6-C8-O9 5°; C6-C8-O10-H18 -1°; hydrogen bond O10-H···O7 1.94 Å | 0.00 |
| 2 | C1-C2-C3-C4 178°; C3-C4-C6-O7 -141°; C4-C6-C8-O9 7°; C6-C8-O10-H18 -2°; hydrogen bond O10-H···O7 1.95 Å | 4.58 |
| 3 | C1-C2-C3-C4 180°; C3-C4-C6-O7 16°; C4-C6-C8-O9 58°; C6-C8-O10-H18 -176° | 10.48 |
| 4 | C1-C2-C3-C4 45°; C3-C4-C6-O7 -134°; C4-C6-C8-O9 11°; C6-C8-O10-H18 -3°; hydrogen bond O10-H···O7 1.99 Å | 10.66 |

18
C=C/C=C(/C)C(=O)C(=O)O conformer 1, 0.00 kJ/mol
C -2.710 -1.895 0.475
C -1.814 -1.004 0.027
C -0.584 -0.755 0.751
C 0.427 0.091 0.443
C 1.659 0.155 1.306
C 0.334 0.958 -0.746
O -0.708 1.387 -1.213
C 1.622 1.371 -1.497
O 2.720 0.967 -1.240
O 1.361 2.215 -2.492
H -2.545 -2.442 1.394
H -3.625 -2.090 -0.064
H -2.004 -0.455 -0.882
H -0.446 -1.364 1.640
H 2.505 -0.332 0.828
H 1.456 -0.330 2.259
H 1.956 1.185 1.502
H 0.396 2.338 -2.491

18
C=C/C=C(/C)C(=O)C(=O)O conformer 2, 4.58 kJ/mol
C -2.439 0.748 -1.758
C -1.588 0.310 -0.820
C -0.174 0.624 -0.890
C 0.819 0.310 -0.032
C 2.207 0.862 -0.204
C 0.642 -0.478 1.202
O 1.242 -0.208 2.229
C -0.208 -1.768 1.241
O -0.684 -2.295 0.278
O -0.299 -2.259 2.475
H -2.091 1.334 -2.598
H -3.493 0.522 -1.708
H -1.964 -0.279 0.001
H 0.104 1.255 -1.728
H 2.942 0.058 -0.254
H 2.475 1.491 0.644
H 2.271 1.449 -1.116
H 0.241 -1.676 3.037

18
C=C/C=C(/C)C(=O)C(=O)O conformer 3, 10.48 kJ/mol
C -2.801 -1.038 1.811
C -1.922 -0.303 1.114
C -0.648 -0.862 0.706
C 0.345 -0.275 0.002
C 1.586 -1.038 -0.372
C 0.270 1.138 -0.433
O -0.493 1.982 -0.015
C 1.215 1.548 -1.566
O 1.209 1.019 -2.644
O 1.986 2.588 -1.233
H -3.754 -0.633 2.115
H -2.579 -2.059 2.092
H -2.148 0.717 0.848
H -0.492 -1.899 0.990
H 2.488 -0.481 -0.111
H 1.616 -1.987 0.158
H 1.622 -1.233 -1.443
H 2.500 2.817 -2.019

18
C=C/C=C(/C)C(=O)C(=O)O conformer 4, 10.66 kJ/mol
C 1.277 -1.611 1.064
C 0.392 -0.839 1.704
C 0.112 0.545 1.324
C -0.083 0.968 0.065
C -0.202 2.412 -0.320
C -0.158 0.008 -1.058
O 0.427 0.167 -2.113
C -1.131 -1.192 -0.977
O -1.977 -1.317 -0.141
O -0.962 -2.035 -1.996
H 1.448 -2.634 1.365
H 1.869 -1.224 0.245
H -0.135 -1.230 2.565
H 0.100 1.284 2.118
H -0.103 3.049 0.555
H 0.574 2.673 -1.039
H -1.164 2.613 -0.793
H -0.285 -1.637 -2.568

C=C/C=C(/C)C(=O)C(C)C

| conformer | shape | energy above the lowest (kJ/mol) |
| --- | --- | --- |
| 1 | C1-C2-C3-C4 -180°; C3-C4-C6-O7 -33°; C4-C6-C8-C9 -69° | 0.00 |
| 2 | C1-C2-C3-C4 179°; C3-C4-C6-O7 124°; C4-C6-C8-C9 -81° | 3.51 |